**Computed conformers of Fc1ccc(/C=C/C=C\C=C\c2cccs2)cc1 (isolated molecules, atoms numbered as in the SMILES, hydrogens last, ±0.1 kcal/mol)**

conformer  shape                                                                            energy above the lowest (kcal/mol)
1          C4-C5-C6-C7 180°; C6-C7-C8-C9 -180°; C8-C9-C10-C11 -180°; C10-C11-C12-C13 -180°  0.00
2          C4-C5-C6-C7 -3°; C6-C7-C8-C9 -180°; C8-C9-C10-C11 180°; C10-C11-C12-C13 -180°    0.00
3          C4-C5-C6-C7 178°; C6-C7-C8-C9 -179°; C8-C9-C10-C11 -180°; C10-C11-C12-C13 -1°    1.19
4          C4-C5-C6-C7 180°; C6-C7-C8-C9 -180°; C8-C9-C10-C11 -180°; C10-C11-C12-C13 0°     1.20
5          C4-C5-C6-C7 -2°; C6-C7-C8-C9 -36°; C8-C9-C10-C11 171°; C10-C11-C12-C13 176°      3.28